Geometry and vibrations, computed (gas phase, Å, at the energy minimum)

C=C[C@H](S/C=C/C=O)[S@@](C)=O, C7H10O2S2

21
C=C[C@H](S/C=C/C=O)[S@@](C)=O
C 1.005 -4.116 0.189
H -0.713 3.759 -2.353
C -0.025 -3.144 -0.176
H -1.010 -3.521 -0.419
H -1.456 0.758 1.784
O 1.320 0.220 1.720
H 0.939 2.949 -2.173
H -0.633 1.868 2.916
H -1.738 2.020 -0.992
H -1.367 2.525 1.431
C -0.120 2.952 -1.949
H 1.268 -1.492 0.095
C -0.864 1.668 1.873
H 1.991 -3.682 0.433
C 0.109 0.886 -0.588
C 0.281 -1.838 -0.183
C -0.675 1.997 -1.206
S -0.890 -0.612 -0.573
H 1.032 0.704 -1.139
S 0.723 1.414 1.079
O 0.823 -5.314 0.231

Harmonic vibrations (cm^-1): 26, 57, 61, 81, 95, 125, 184, 206, 210, 233, 253, 310, 320, 333, 389, 407, 462, 553, 562, 684, 740, 788, 827, 866, 950, 955, 957, 964, 972, 1014, 1014, 1114, 1136, 1151, 1210, 1221, 1234, 1308, 1325, 1330, 1412, 1457, 1458, 1468, 1624, 1681, 1740, 2929, 3046, 3078, 3151, 3155, 3160, 3164, 3185, 3186, 3248
Zero-point energy: 411.3 kJ/mol
Entropy at 298.15 K (vibrations below 60 cm^-1 counted as 60): 489.7 J/(mol K)
Rotational constants (GHz): 1.488, 0.413, 0.361

C=C[C@H](S/C=C\C=O)[S@](C)=O, C7H10O2S2

21
C=C[C@H](S/C=C\C=O)[S@](C)=O
H 3.388 -1.329 -1.083
H 0.391 -1.463 -1.729
C -1.334 -0.655 0.406
H -1.390 -0.590 -0.671
O -0.759 1.250 -1.871
C 2.467 -1.686 -1.524
C -2.393 -1.070 2.575
H -3.314 -1.402 3.079
O -1.411 -0.759 3.229
S 0.182 -0.196 1.109
H -0.168 2.469 0.596
H -3.327 -1.288 0.605
S 0.635 1.518 -1.439
C -2.416 -1.024 1.123
H 0.217 3.679 -0.665
C 1.168 0.101 -0.387
H 1.538 2.921 0.263
H 2.150 0.393 -0.006
H 2.526 -2.548 -2.172
C 1.302 -1.093 -1.274
C 0.547 2.772 -0.164

Harmonic vibrations (cm^-1): 40, 46, 68, 91, 131, 150, 176, 198, 211, 237, 267, 314, 355, 387, 392, 430, 495, 599, 694, 705, 712, 743, 803, 877, 946, 947, 952, 954, 979, 999, 1008, 1019, 1104, 1143, 1187, 1202, 1239, 1327, 1332, 1381, 1429, 1452, 1459, 1464, 1573, 1682, 1712, 2970, 3043, 3059, 3148, 3150, 3161, 3179, 3196, 3218, 3244
Zero-point energy: 412.6 kJ/mol
Entropy at 298.15 K (vibrations below 60 cm^-1 counted as 60): 479.2 J/(mol K)
Rotational constants (GHz): 1.215, 0.556, 0.477

C=C[C@H](S/C=C\S)N(C)C, C7H13NS2

23
C=C[C@H](S/C=C\S)N(C)C
H -0.712 -2.138 -0.879
S -0.825 0.778 -0.991
H -0.138 -3.177 0.440
H -0.633 2.833 0.670
C 0.206 0.134 0.437
H 1.207 0.037 0.011
C 1.325 0.650 -2.698
C 0.114 0.186 -2.353
H -2.292 -1.047 0.734
C 0.002 -2.214 -0.047
H -0.052 3.018 2.417
H 1.012 -2.169 -0.453
N -0.180 -1.159 0.930
C 0.247 1.131 1.561
C -0.170 2.395 1.542
C -1.517 -1.199 1.497
H -1.624 -0.429 2.257
H -0.340 -0.586 -2.960
H 1.266 2.274 -1.072
H 1.832 0.223 -3.554
H 0.697 0.726 2.461
S 2.246 1.903 -1.914
H -1.672 -2.171 1.962

Harmonic vibrations (cm^-1): 43, 58, 87, 116, 139, 197, 216, 235, 243, 278, 281, 363, 388, 427, 458, 481, 506, 551, 599, 687, 696, 756, 811, 869, 930, 954, 961, 972, 1025, 1074, 1081, 1103, 1118, 1184, 1201, 1217, 1248, 1314, 1328, 1342, 1378, 1441, 1447, 1469, 1485, 1499, 1510, 1525, 1581, 1689, 2644, 2968, 2980, 3055, 3078, 3088, 3125, 3134, 3148, 3159, 3169, 3189, 3245
Zero-point energy: 493.7 kJ/mol
Entropy at 298.15 K (vibrations below 60 cm^-1 counted as 60): 460.8 J/(mol K)
Rotational constants (GHz): 1.354, 0.704, 0.572

C=CCC(=C=O)Cc1ccc([N+](=O)[O-])cc1, C12H11NO3

27
C=CCC(=C=O)Cc1ccc([N+](=O)[O-])cc1
H 1.303 0.125 -2.110
H 1.386 -0.658 1.213
H 1.421 1.605 3.307
H 0.082 -1.782 -3.145
H -3.196 -1.137 -0.489
C -1.529 0.222 -0.262
H 0.639 2.519 -0.846
C -0.351 -1.211 -2.340
O -1.766 -3.275 -3.371
C -1.611 -1.541 -1.862
C 1.797 1.316 0.498
H 2.850 0.057 1.876
C -0.069 0.133 3.229
C 0.476 1.744 -0.095
C 2.915 1.856 0.068
N -2.325 -2.672 -2.467
H -0.599 0.496 4.097
O 3.906 2.335 -0.317
C 1.818 0.272 1.594
C 0.316 -0.144 -1.759
C -0.265 0.586 -0.719
C 1.042 0.726 2.795
H -1.981 0.774 0.552
H -0.146 2.181 0.688
H -0.466 -0.741 2.727
C -2.216 -0.843 -0.831
O -3.433 -2.943 -2.029

Harmonic vibrations (cm^-1): 18, 29, 50, 56, 66, 88, 133, 143, 182, 238, 272, 318, 348, 384, 410, 418, 439, 501, 527, 530, 621, 638, 651, 685, 710, 759, 796, 820, 852, 868, 875, 908, 943, 946, 956, 987, 998, 1021, 1035, 1114, 1121, 1134, 1188, 1197, 1217, 1231, 1256, 1304, 1312, 1326, 1339, 1356, 1387, 1437, 1447, 1455, 1480, 1481, 1534, 1586, 1649, 1656, 1690, 2177, 3028, 3040, 3081, 3088, 3139, 3154, 3184, 3188, 3234, 3235, 3235
Zero-point energy: 543.7 kJ/mol
Entropy at 298.15 K (vibrations below 60 cm^-1 counted as 60): 521.2 J/(mol K)
Rotational constants (GHz): 0.974, 0.267, 0.229

C#CN1C[C@H](C(=O)OC)CC1=O, C8H9NO3

21
C#CN1C[C@H](C(=O)OC)CC1=O
C 0.451 0.677 -1.361
C -1.339 -3.550 2.550
H 1.390 0.700 1.084
N -0.637 -1.349 1.473
C 0.978 2.403 -2.841
C -0.145 -0.260 2.181
H -1.633 -4.465 2.999
O -0.076 -0.177 3.379
C -0.366 0.302 -0.153
C -0.515 -1.210 0.023
H 0.365 -1.735 -0.347
C 0.302 0.760 1.151
H 0.813 1.779 -3.714
O 1.263 -0.031 -1.899
O 0.187 1.934 -1.739
H 0.030 1.764 1.459
C -1.003 -2.505 2.057
H 0.647 3.418 -3.023
H 2.033 2.381 -2.580
H -1.345 0.770 -0.232
H -1.401 -1.605 -0.466

Harmonic vibrations (cm^-1): 14, 56, 89, 120, 138, 155, 161, 207, 264, 309, 361, 409, 427, 500, 537, 560, 590, 653, 679, 727, 762, 794, 885, 929, 965, 1050, 1067, 1076, 1131, 1185, 1186, 1211, 1228, 1246, 1255, 1278, 1303, 1336, 1409, 1424, 1474, 1483, 1497, 1508, 1538, 1797, 1807, 2211, 3059, 3067, 3069, 3095, 3128, 3153, 3153, 3186, 3472
Zero-point energy: 426.9 kJ/mol
Entropy at 298.15 K (vibrations below 60 cm^-1 counted as 60): 453.9 J/(mol K)
Rotational constants (GHz): 2.398, 0.483, 0.425